**Acidities, computed (gas phase, 298.15 K, from a machine-learned potential, ±2 kJ/mol)**

O=P(O)(O)OP(=O)(O)OCC1CC1

ion formed,atom,deprotonation enthalpy (kJ/mol)
O=P(O)(O)OP(=O)([O-])OCC1CC1,O,1301.4
O=P([O-])(O)OP(=O)(O)OCC1CC1,O,1305.9

O=P(O)(O)OP(=O)(O)OCC1CCC1

ion formed,atom,deprotonation enthalpy (kJ/mol)
O=P(O)(O)OP(=O)([O-])OCC1CCC1,O,1294.4
O=P([O-])(O)OP(=O)(O)OCC1CCC1,O,1299.8

O=P(O)(O)OP(=O)(O)OCC1CO1

ion formed,atom,deprotonation enthalpy (kJ/mol)
O=P([O-])(O)OP(=O)(O)OCC1CO1,O,1295.7
O=P(O)(O)OP(=O)([O-])OCC1CO1,O,1298.7

O=P(O)(O)OP(=O)(O)OCCCO

ion formed,atom,deprotonation enthalpy (kJ/mol)
O=P(O)(O)OP(=O)([O-])OCCCO,O,1273.4
O=P([O-])(O)OP(=O)(O)OCCCO,O,1285.7

O=P(O)(O)OP(=O)(O)OCCCl

ion formed,atom,deprotonation enthalpy (kJ/mol)
O=P(O)(O)OP(=O)([O-])OCCCl,O,1277.9
O=P([O-])(O)OP(=O)(O)OCCCl,O,1278.8

O=P(O)(O)OP(=O)(O)OCCO

ion formed,atom,deprotonation enthalpy (kJ/mol)
O=P([O-])(O)OP(=O)(O)OCCO,O,1262.7
O=P(O)(O)OP(=O)([O-])OCCO,O,1282.2

O=P(O)(O)OP(=O)(O)OCCc1ccccc1

ion formed,atom,deprotonation enthalpy (kJ/mol)
O=P(O)(O)OP(=O)([O-])OCCc1ccccc1,O,1290.9
O=P([O-])(O)OP(=O)(O)OCCc1ccccc1,O,1294.2

O=P(O)(O)OP(=O)(O)OCCl

ion formed,atom,deprotonation enthalpy (kJ/mol)
O=P(O)(O)OP(=O)([O-])OCCl,O,1277.9
O=P([O-])(O)OP(=O)(O)OCCl,O,1282.8